## Tautomers, calculated (gas phase, 298.15 K, ±0.7 kcal/mol)

tautomer A: tautomer B | ΔH (A to B) (kcal/mol) | ΔG (A to B) (kcal/mol)
- NC(=O)C1CC(C2CC2)CCC1=O: N=C(O)C1=C(O)CCC(C2CC2)C1 | 12.4 | 13.4
- NC(=O)C1CC(C2CC2)CCC1=O: NC(=O)C1=C(O)CCC(C2CC2)C1 | -0.7 | -0.2
- NC(=O)C1CC(C2CC2)CCC1=O: NC(=O)C1CC(C2CC2)CC=C1O | 9.0 | 9.4
- NC(=O)C1CC(C2CC2)CCC1=O: N=C(O)C1CC(C2CC2)CCC1=O | 13.8 | 14.4
- NC(=O)C1CC(Cc2ccccc2)CCC1=O: NC(O)=C1CC(Cc2ccccc2)CCC1=O | 2.8 | 3.3
- NC(=O)C1CC(Cc2ccccc2)CCC1=O: N=C(O)C1=C(O)CCC(Cc2ccccc2)C1 | 12.9 | 13.6
- NC(=O)C1CC(Cc2ccccc2)CCC1=O: N=C(O)C1CC(Cc2ccccc2)CC=C1O | 22.0 | 22.1
- NC(=O)C1CC(Cc2ccccc2)CCC1=O: NC(O)=C1CC(Cc2ccccc2)CC=C1O | 25.2 | 25.8